Computed conformers of CP(C)[C@H]1C[C@@H]1CCCc1nc[nH]n1 (gas phase, atoms numbered as in the SMILES, hydrogens last, ±0.1 kcal/mol)

conformer: shape | relative energy (kcal/mol)
- 1: C1-P2-C4-C5 -168°; C5-C6-C7-C8 -162°; C6-C7-C8-C9 66°; C7-C8-C9-C10 63°; C8-C9-C10-N11 59° | 0.00
- 2: C1-P2-C4-C5 -175°; C5-C6-C7-C8 -149°; C6-C7-C8-C9 -76°; C7-C8-C9-C10 64°; C8-C9-C10-N11 -115° | 0.37
- 3: C1-P2-C4-C5 -162°; C5-C6-C7-C8 -147°; C6-C7-C8-C9 -59°; C7-C8-C9-C10 -58°; C8-C9-C10-N11 -62° | 0.56
- 4: C1-P2-C4-C5 -166°; C5-C6-C7-C8 -145°; C6-C7-C8-C9 -65°; C7-C8-C9-C10 174°; C8-C9-C10-N11 -74° | 0.60
- 5: C1-P2-C4-C5 96°; C5-C6-C7-C8 85°; C6-C7-C8-C9 -178°; C7-C8-C9-C10 -62°; C8-C9-C10-N11 -56° | 1.12